Effects of one substituent (calculated, isolated molecules, 298.15 K, machine-learned potential, ±2 kJ/mol)

Bond dissociation enthalpy

substituent,molecule,product,bond dissociation enthalpy (kJ/mol)
phenyl,C[Si](C)(C)c1ccc(-c2ccccc2)[nH]1,C[Si](C)(C)C1=CC=C(c2ccccc2)[N]1 + [H],376.6
4-pyridyl,C[Si](C)(C)c1ccc(-c2ccncc2)[nH]1,C[Si](C)(C)C1=CC=C(c2ccncc2)[N]1 + [H],383.7
isopropyl,CC(C)c1ccc([Si](C)(C)C)[nH]1,CC(C)C1=CC=C([Si](C)(C)C)[N]1 + [H],389.2
propynyl,CC#Cc1ccc([Si](C)(C)C)[nH]1,CC#CC1=CC=C([Si](C)(C)C)[N]1 + [H],390.2
benzyl,C[Si](C)(C)c1ccc(Cc2ccccc2)[nH]1,C[Si](C)(C)C1=CC=C(Cc2ccccc2)[N]1 + [H],392.2
H,C[Si](C)(C)c1ccc[nH]1,C[Si](C)(C)C1=CC=C[N]1 + [H],403.3
carboxy,C[Si](C)(C)c1ccc(C(=O)O)[nH]1,C[Si](C)(C)C1=CC=C(C(=O)O)[N]1 + [H],427.1

Proton affinity

substituent,molecule,product,proton affinity (kJ/mol)
carbamoyl,CS(=O)(=O)Oc1ncccc1C(N)=O,CS(=O)(=O)Oc1[nH+]cccc1C(N)=O,893.6
hydroxy,CS(=O)(=O)Oc1ncccc1O,CS(=O)(=O)Oc1[nH+]cccc1O,903.8
ethynyl,C#Cc1cccnc1OS(C)(=O)=O,C#Cc1ccc[nH+]c1OS(C)(=O)=O,909.8
H,2-methylsulfonyloxypyridine (CS(=O)(=O)Oc1ccccn1),CS(=O)(=O)Oc1cccc[nH+]1,912.4
vinyl,C=Cc1cccnc1OS(C)(=O)=O,C=Cc1ccc[nH+]c1OS(C)(=O)=O,919.1
methylthio,CSc1cccnc1OS(C)(=O)=O,CSc1ccc[nH+]c1OS(C)(=O)=O,924.7
isopropyl,CC(C)c1cccnc1OS(C)(=O)=O,CC(C)c1ccc[nH+]c1OS(C)(=O)=O,925.3
amino,CS(=O)(=O)Oc1ncccc1N,CS(=O)(=O)Oc1[nH+]cccc1N,925.3